**Bonds broken and formed (calculated, isolated molecules, 298.15 K, bond dissociation enthalpies in kcal/mol, machine-learned potential, ±0.5 kcal/mol)**

OCC(CC1CO1)C1CC1 + ClCl (chlorine) → ClC1CC1 (chlorocyclopropane) + OCC(Cl)CC1CO1; broken C-C in OCC(CC1CO1)C1CC1 98.1, Cl-Cl in ClCl (chlorine) 57.8; formed C-Cl in ClC1CC1 (chlorocyclopropane) 91.7, C-Cl in OCC(Cl)CC1CO1 84.8; ΔH 155.9 - 176.5 = -20.6 kcal/mol